Calculated positions (Å) and forces (eV/Å, ±0.009), distorted molecules. Atoms in the order of the SMILES, hydrogens last

COc1cc(=O)cco1

Energy above the relaxed shape: 0.228 eV

{"atoms": ["C", "O", "C", "C", "C", "O", "C", "C", "O", "H", "H", "H", "H", "H", "H"],
 "positions": [[2.083, 0.537, 1.504], [1.282, -0.585, 1.219], [0.317, -0.409, 0.362], [-0.046, 0.751, -0.296], [-1.191, 0.762, -1.246], [-1.541, 1.777, -1.826], [-1.83, -0.548, -1.331], [-1.448, -1.598, -0.618], [-0.377, -1.545, 0.225], [2.554, 0.906, 0.606], [2.823, 0.233, 2.195], [1.487, 1.403, 1.964], [0.505, 1.67, -0.17], [-2.712, -0.682, -2.019], [-1.911, -2.593, -0.628]],
 "forces": [[-1.111, 1.87, 0.249], [0.557, -0.477, 0.732], [-1.719, 1.707, -1.542], [-0.087, -0.933, -0.073], [1.214, 0.013, 1.268], [-0.195, -0.282, -0.205], [-2.094, 0.087, -1.75], [0.572, -0.342, 0.42], [0.071, -0.793, 0.289], [0.154, 0.082, -0.327], [0.597, -0.444, 0.629], [0.605, -1.329, -0.633], [0.004, -0.064, 0.044], [1.091, 0.277, 0.856], [0.343, 0.63, 0.043]]}

O=C(O)/C=C\C[C@@H]1CO1

Energy above the relaxed shape: 0.274 eV

{"atoms": ["O", "C", "O", "C", "C", "C", "C", "C", "O", "H", "H", "H", "H", "H", "H", "H", "H"],
 "positions": [[-1.094, -0.142, -1.964], [-0.556, -1.215, -1.919], [-0.808, -2.242, -2.856], [0.364, -1.72, -0.863], [0.941, -0.889, 0.053], [0.779, 0.581, 0.166], [-0.334, 0.919, 1.146], [-0.238, 2.04, 2.09], [-0.029, 0.708, 2.527], [-1.407, -1.842, -3.445], [0.546, -2.722, -0.86], [1.549, -1.348, 0.775], [1.694, 1.02, 0.56], [0.497, 1.008, -0.809], [-1.321, 0.608, 0.864], [0.617, 2.664, 2.029], [-1.146, 2.533, 2.457]],
 "forces": [[0.017, -0.064, -0.357], [0.024, -1.777, -0.115], [1.495, 0.875, 2.315], [-0.249, 3.705, 0.309], [-1.134, -0.74, -1.584], [-0.695, 0.569, -0.079], [0.32, 0.23, 0.127], [-0.974, -0.051, -0.368], [0.09, -0.214, 0.157], [-1.335, 0.658, -1.43], [0.487, -2.501, 0.026], [0.755, -0.549, 0.887], [0.071, 0.059, -0.171], [0.313, -0.03, 0.439], [-0.309, -0.259, -0.146], [0.796, 0.41, 0.136], [0.328, -0.321, -0.148]]}

CC#C[C@@H](O)CC(=O)COC(C)=O

Energy above the relaxed shape: 10.439 eV

{"atoms": ["C", "C", "C", "C", "O", "C", "C", "O", "C", "O", "C", "C", "O", "H", "H", "H", "H", "H", "H", "H", "H", "H", "H", "H", "H"],
 "positions": [[-4.837, -1.188, 1.971], [-3.624, -0.518, 1.584], [-2.749, 0.088, 1.184], [-1.47, 0.612, 0.707], [-1.472, 1.801, 1.676], [-0.478, -0.236, 0.733], [0.846, 0.179, 0.038], [1.009, 1.325, -0.448], [2.051, -0.577, -0.067], [3.243, 0.048, -0.87], [2.989, 0.294, -2.309], [3.96, 0.791, -2.879], [1.873, -0.302, -2.582], [-5.302, -1.866, 1.218], [-5.694, -0.603, 2.295], [-4.579, -1.844, 2.855], [-1.722, 1.371, -0.202], [-0.346, 2.242, 1.215], [-0.299, -0.648, 1.582], [-0.51, -0.955, -0.058], [2.15, -0.939, 0.931], [1.953, -1.708, -0.447], [4.98, 0.434, -2.395], [3.977, 0.752, -3.748], [3.773, 1.922, -2.287]],
 "forces": [[-0.773, -2.246, 1.301], [-7.092, -3.695, 2.235], [6.912, 2.993, -3.58], [-9.952, 10.117, -0.585], [6.871, 0.929, -2.167], [7.984, -2.647, -6.242], [0.014, 6.01, -1.157], [-1.734, -1.186, 1.123], [2.114, -4.579, -3.168], [-1.418, -0.052, 1.619], [-16.167, -12.055, 9.958], [11.339, 8.34, 10.268], [4.224, 3.252, -1.425], [0.873, 0.451, 0.179], [0.41, 0.697, 0.051], [-0.451, 0.512, -0.846], [1.093, -2.949, 0.952], [-4.686, -1.279, 2.224], [1.049, -2.94, 5.421], [-1.672, -1.65, -0.218], [2.145, 0.738, 1.395], [-0.316, 2.484, -0.146], [-2.126, 0.769, -0.965], [0.267, 0.199, -13.974], [1.092, -2.212, -2.252]]}

CC#CCC(O)(O)[SiH3]

Energy above the relaxed shape: 11.878 eV

{"atoms": ["C", "C", "C", "C", "C", "O", "O", "Si", "H", "H", "H", "H", "H", "H", "H", "H", "H", "H"],
 "positions": [[0.607, 2.68, 2.374], [0.065, 1.924, 1.126], [-0.259, 1.244, 0.464], [-0.597, 0.04, -0.558], [0.131, -0.78, -0.794], [1.354, -0.54, -1.297], [0.289, -1.562, 0.459], [-0.856, -2.335, -2.033], [1.635, 2.265, 2.561], [0.796, 3.63, 2.087], [0.103, 2.525, 3.304], [-0.729, 0.772, -1.559], [-1.679, -0.061, -0.463], [1.856, -1.427, -0.999], [0.343, -1.031, 1.308], [-1.95, -2.722, -1.304], [0.186, -3.421, -2.008], [-0.987, -1.727, -3.004]],
 "forces": [[1.141, -4.065, -1.974], [12.512, 26.022, 28.054], [-11.807, -27.863, -26.513], [-20.987, 29.175, 3.115], [16.205, -25.506, -4.143], [3.584, -2.385, 0.414], [0.648, -0.874, 1.275], [5.302, -4.35, 11.363], [-0.85, 0.159, -0.274], [0.094, 3.287, -0.271], [-0.863, 0.189, 0.034], [0.509, -1.566, 1.755], [0.242, -0.948, 0.578], [-1.352, 3.151, -1.185], [-0.073, -0.232, -1.873], [-2.115, -0.652, 0.93], [-0.437, 0.305, -0.359], [-1.751, 6.155, -10.928]]}

CC(C)(C)/C=C\C=C\Br

Energy above the relaxed shape: 0.347 eV

{"atoms": ["C", "C", "C", "C", "C", "C", "C", "C", "Br", "H", "H", "H", "H", "H", "H", "H", "H", "H", "H", "H", "H", "H"],
 "positions": [[-1.576, 1.167, 1.481], [-0.47, 0.496, 0.758], [0.598, 1.611, 0.466], [0.143, -0.567, 1.63], [-1.015, -0.057, -0.538], [-0.358, -0.731, -1.521], [1.049, -1.073, -1.547], [1.485, -1.76, -2.589], [3.323, -2.25, -2.731], [-1.215, 1.621, 2.426], [-2.087, 1.991, 0.888], [-2.41, 0.467, 1.811], [0.926, 2.055, 1.38], [1.447, 1.194, -0.065], [0.151, 2.407, -0.173], [0.455, -0.132, 2.606], [-0.652, -1.3, 1.885], [0.961, -1.038, 1.178], [-2.09, 0.054, -0.664], [-0.98, -1.137, -2.345], [1.711, -0.8, -0.779], [0.879, -2.134, -3.46]],
 "forces": [[-2.486, 0.934, 1.326], [1.117, 1.138, -1.086], [-1.054, -0.329, -1.095], [-1.657, 0.163, 1.838], [0.26, -0.693, -0.612], [-1.24, 0.175, 0.631], [-1.248, -0.093, -0.845], [0.58, -1.121, -1.62], [-0.365, 0.05, -0.019], [-0.095, -0.117, -0.512], [0.747, -0.957, 0.545], [0.973, 0.557, -0.553], [0.253, 0.249, 0.648], [0.157, 0.059, -0.021], [0.313, -0.563, 0.435], [-0.019, -0.168, -0.657], [0.635, 0.133, -0.241], [1.126, -0.817, -0.555], [0.125, 0.02, -0.071], [0.584, 0.426, 0.5], [0.64, 0.352, 0.778], [0.654, 0.602, 1.189]]}

CC(=O)O[C@@H](CN(C)C)c1ccccc1

Energy above the relaxed shape: 8.474 eV

{"atoms": ["C", "C", "O", "O", "C", "C", "N", "C", "C", "C", "C", "C", "C", "C", "C", "H", "H", "H", "H", "H", "H", "H", "H", "H", "H", "H", "H", "H", "H", "H", "H", "H"],
 "positions": [[-3.75, 0.455, 0.427], [-2.337, -0.072, 0.669], [-2.504, -1.293, 1.098], [-1.258, 0.594, 0.479], [0.035, -0.222, 0.38], [0.486, -0.518, -1.117], [-0.539, -1.47, -1.844], [-0.463, -2.846, -1.087], [-0.457, -1.389, -3.142], [1.069, 0.843, 0.981], [1.076, 2.318, 0.708], [1.993, 3.011, 1.168], [2.865, 2.448, 2.032], [2.857, 1.159, 2.363], [1.946, 0.332, 1.986], [-4.481, -0.169, 0.937], [-3.534, 1.603, 0.894], [-3.833, 0.803, -0.825], [-0.268, -1.038, 1.049], [0.428, 0.478, -1.577], [1.387, -0.977, -0.721], [-1.141, -3.488, -1.799], [0.378, -3.259, -1.271], [-0.629, -2.685, -0.012], [-0.544, -0.522, -3.563], [-1.061, -2.11, -3.445], [0.602, -1.816, -3.442], [0.269, 2.261, -0.149], [2.018, 4.125, 0.841], [3.581, 3.098, 2.419], [3.67, 0.689, 3.175], [1.974, -0.621, 2.184]],
 "forces": [[3.17, 6.225, -2.405], [-4.672, -6.455, 1.307], [2.871, 3.377, -1.035], [1.058, 0.107, -1.243], [-0.747, 3.443, 0.243], [-4.202, -1.066, 2.084], [1.394, 1.612, 10.744], [-6.367, 3.673, -3.023], [6.167, -4.866, -1.804], [-0.387, -0.881, 1.871], [-8.924, -10.918, -6.175], [3.838, 7.978, 0.818], [1.833, 1.934, 0.647], [6.223, -0.305, 5.793], [-4.701, 1.987, -5.446], [0.064, 0.397, -0.555], [-1.628, -2.663, -0.886], [-0.223, -1.502, 3.718], [1.074, -0.153, -0.318], [0.939, -0.578, -0.273], [1.143, -0.124, -1.681], [0.313, 0.883, 2.322], [6.442, -2.557, -0.911], [-0.761, -0.436, -0.848], [-0.95, 5.104, -2.194], [-3.171, -2.751, -2.58], [-1.065, 0.734, -0.542], [1.59, 2.246, 1.634], [0.418, -1.902, 0.96], [1.303, 0.699, 0.739], [-1.934, 1.715, -2.212], [-0.105, -4.962, 1.252]]}

NCCC(=O)/C=C\OC(F)(F)F

Energy above the relaxed shape: 1.456 eV

{"atoms": ["N", "C", "C", "C", "O", "C", "C", "O", "C", "F", "F", "F", "H", "H", "H", "H", "H", "H", "H", "H"],
 "positions": [[-2.041, 1.688, -1.767], [-2.132, 0.475, -1.142], [-0.915, 0.118, -0.335], [0.263, -0.139, -1.307], [0.23, -0.134, -2.464], [1.607, -0.512, -0.744], [1.95, -0.656, 0.617], [1.01, -0.478, 1.655], [1.444, -0.624, 2.872], [0.506, -0.494, 3.726], [2.074, -1.809, 3.135], [2.407, 0.311, 3.303], [-1.431, 1.651, -2.558], [-2.824, 2.132, -2.218], [-2.351, -0.352, -1.963], [-3.052, 0.559, -0.542], [-1.116, -0.838, 0.263], [-0.784, 0.848, 0.348], [2.339, -0.586, -1.538], [2.966, -0.93, 0.958]],
 "forces": [[1.516, 3.917, -1.94], [-2.863, -3.615, -1.033], [-1.037, -3.564, -2.324], [1.123, -0.447, 5.963], [-1.27, 0.427, -5.106], [0.063, 0.168, 3.879], [-0.059, 0.142, -2.628], [0.269, 0.044, -2.07], [3.74, 0.053, 2.828], [-2.013, -0.004, 0.629], [-0.581, 0.464, -0.893], [-0.89, -0.71, -1.485], [0.95, -0.161, -0.135], [-0.901, -0.511, 0.799], [0.436, 0.873, 1.823], [0.491, -0.639, 0.286], [0.411, 1.131, -0.936], [1.131, 2.454, 2.149], [0.317, -0.273, 0.453], [-0.832, 0.254, -0.258]]}

CCC(Cl)CC

Energy above the relaxed shape: 2.654 eV

{"atoms": ["C", "C", "C", "Cl", "C", "C", "H", "H", "H", "H", "H", "H", "H", "H", "H", "H", "H"],
 "positions": [[2.451, -0.364, 0.395], [0.972, -0.033, 0.9], [0.046, -0.117, -0.236], [-0.124, -1.569, -0.988], [-1.241, 0.235, 0.194], [-2.329, 0.585, -1.07], [2.737, 0.223, -0.426], [3.051, -0.462, 1.331], [2.577, -1.494, 0.076], [0.975, 0.836, 1.464], [0.725, -0.859, 1.634], [0.474, 0.602, -1.058], [-1.747, -0.296, 0.891], [-1.22, 1.376, 0.783], [-3.297, 0.909, -0.578], [-2.383, -0.392, -1.46], [-1.833, 1.227, -1.729]],
 "forces": [[-1.198, -3.783, 2.516], [3.197, -4.575, -0.063], [2.371, 4.022, -1.111], [0.512, -4.273, -1.77], [-4.61, 8.926, -1.294], [0.685, -1.468, 4.525], [0.879, 1.098, -0.564], [0.294, 1.183, -0.99], [-0.877, 2.113, 0.124], [-0.286, 1.959, 0.444], [0.086, 0.769, -0.653], [-1.049, -0.87, 1.422], [-1.028, -2.437, 1.9], [0.321, -2.892, -1.479], [1.262, -0.137, -1.044], [-0.805, -0.877, -1.075], [0.247, 1.241, -0.889]]}